Calculated reaction enthalpies from bond strengths (isolated molecules, 298.15 K, bond dissociation enthalpies in kJ/mol, ±2 kJ/mol):

COCC(O)C#N + bromine (BrBr) -> hydrogen bromide (Br) + N#CC(O)COCBr: ΔH -53.7 kJ/mol
  broken: H-C in COCC(O)C#N 407.9, Br-Br in bromine (BrBr) 192.5
  formed: H-Br in hydrogen bromide (Br) 364.7, C-Br in N#CC(O)COCBr 289.4